**Conformers of CCO[C@H]1O[C@@H](OC)O[C@H]1C(F)(F)F (computed, isolated molecules, atoms numbered as in the SMILES, hydrogens last, machine-learned potential, ±0.1 kcal/mol)**

conformer	shape	ΔE (kcal/mol)
1	C1-C2-O3-C4 -179°; C2-O3-C4-O5 70°; O5-C6-O7-C8 60°; O9-C10-C11-F12 50°	0.00
2	C1-C2-O3-C4 178°; C2-O3-C4-O5 66°; O5-C6-O7-C8 -180°; O9-C10-C11-F12 56°	1.03
3	C1-C2-O3-C4 83°; C2-O3-C4-O5 73°; O5-C6-O7-C8 61°; O9-C10-C11-F12 172°	1.27
4	C1-C2-O3-C4 -72°; C2-O3-C4-O5 89°; O5-C6-O7-C8 61°; O9-C10-C11-F12 -70°	1.50